# Computed bond dissociation enthalpies (gas phase, 298.15 K, some bonds left out, ±2 kJ/mol)

## NC(=O)C1CCN(CO)C1

bond,radicals formed,bond dissociation enthalpy (kJ/mol)
C-N,NC(=O)C1CC[N]C1 + [CH2]O,336.9
C-C,N[C]=O + OCN1C[CH]CC1,361.6
C-O,[CH2]N1CCC(C(N)=O)C1 + [OH],380.3
C-H,NC(=O)C1[CH]N(CO)CC1 + [H],384.7
C-H,NC(=O)[C]1CCN(CO)C1 + [H],385.4
C-H,NC(=O)C1C[CH]N(CO)C1 + [H],385.9
C-H,NC(=O)C1CCN([CH]O)C1 + [H],398.2
C-H,NC(=O)C1[CH]CN(CO)C1 + [H],407.7
C-N,[NH2] + O=[C]C1CCN(CO)C1,420.9
O-H,NC(=O)C1CCN(C[O])C1 + [H],439.7
N-H,[NH]C(=O)C1CCN(CO)C1 + [H],476.2

## NC(=O)C1CCN(Cc2ccccc2)C1

bond,radicals formed,bond dissociation enthalpy (kJ/mol)
C-N,NC(=O)C1CC[N]C1 + [CH2]c1ccccc1,287.7
C-H,NC(=O)C1CCN([CH]c2ccccc2)C1 + [H],359.9
C-C,N[C]=O + [CH]1CCN(Cc2ccccc2)C1,364.8
C-H,NC(=O)C1C[CH]N(Cc2ccccc2)C1 + [H],387.5
C-H,NC(=O)[C]1CCN(Cc2ccccc2)C1 + [H],388.4
C-H,NC(=O)C1[CH]N(Cc2ccccc2)CC1 + [H],389.3
C-C,[CH2]N1CCC(C(N)=O)C1 + [c]1ccccc1,405.0
C-H,NC(=O)C1[CH]CN(Cc2ccccc2)C1 + [H],408.8
C-N,[NH2] + O=[C]C1CCN(Cc2ccccc2)C1,422.5
C-H,NC(=O)C1CCN(Cc2c[c]ccc2)C1 + [H],471.6
C-H,NC(=O)C1CCN(Cc2[c]cccc2)C1 + [H],472.0
C-H,NC(=O)C1CCN(Cc2cc[c]cc2)C1 + [H],472.6
N-H,[NH]C(=O)C1CCN(Cc2ccccc2)C1 + [H],476.3

## NC(=O)C1CCN(F)C1

bond,radicals formed,bond dissociation enthalpy (kJ/mol)
F-N,NC(=O)C1CC[N]C1 + [F],292.5
C-C,N[C]=O + FN1C[CH]CC1,359.2
C-H,NC(=O)[C]1CCN(F)C1 + [H],386.6
C-H,NC(=O)C1[CH]CN(F)C1 + [H],414.1
C-N,[NH2] + O=[C]C1CCN(F)C1,418.1
N-H,[NH]C(=O)C1CCN(F)C1 + [H],471.9

## NC(=O)C1CCN(N)C1

bond,radicals formed,bond dissociation enthalpy (kJ/mol)
N-N,NC(=O)C1CC[N]C1 + [NH2],260.8
N-H,[NH]N1CCC(C(N)=O)C1 + [H],345.3
C-C,N[C]=O + NN1C[CH]CC1,363.3
C-H,NC(=O)[C]1CCN(N)C1 + [H],386.9
C-H,NC(=O)C1[CH]N(N)CC1 + [H],387.9
C-H,NC(=O)C1C[CH]N(N)C1 + [H],387.9
C-H,NC(=O)C1[CH]CN(N)C1 + [H],408.8
C-N,[NH2] + NN1CCC([C]=O)C1,421.4
N-H,[NH]C(=O)C1CCN(N)C1 + [H],476.9